Bond lengths and angles (computed, isolated molecules, atoms numbered as in the SMILES, hydrogens last):

**CS[C@@H]1N[C@H]1C(F)(F)F**

| bond | length (Å) |
| --- | --- |
| C1-S2 | 1.804 |
| S2-C3 | 1.769 |
| C3-N4 | 1.471 |
| N4-C5 | 1.459 |
| C5-C6 | 1.498 |
| C6-F7 | 1.336 |
| C6-F8 | 1.331 |
| C6-F9 | 1.339 |
| C5-C3 | 1.475 |
| C1-H10 | 1.087 |
| C1-H11 | 1.087 |
| C1-H12 | 1.087 |
| C3-H13 | 1.082 |
| N4-H14 | 1.015 |
| C5-H15 | 1.082 |

| angle | value (degrees) |
| --- | --- |
| C1-S2-C3 | 98.7 |
| S2-C3-N4 | 120.7 |
| S2-C3-C5 | 116.7 |
| N4-C3-C5 | 59.4 |
| C3-N4-C5 | 60.5 |
| N4-C5-C6 | 115.6 |
| N4-C5-C3 | 60.2 |
| C6-C5-C3 | 120.7 |
| C5-C6-F7 | 111.1 |
| C5-C6-F8 | 112.6 |
| C5-C6-F9 | 110.2 |
| F7-C6-F8 | 107.7 |
| F7-C6-F9 | 107.3 |
| F8-C6-F9 | 107.7 |

**C[C@@H](Cl)c1nscc1[Si](C)(C)C**

| bond | length (Å) |
| --- | --- |
| C1-C2 | 1.511 |
| C2-Cl3 | 1.810 |
| C2-C4 | 1.502 |
| C4:N5 | 1.320 |
| N5:S6 | 1.639 |
| S6:C7 | 1.698 |
| C7:C8 | 1.376 |
| C8-Si9 | 1.880 |
| Si9-C10 | 1.867 |
| Si9-C11 | 1.869 |
| Si9-C12 | 1.864 |
| C8:C4 | 1.435 |
| C1-H13 | 1.089 |
| C1-H14 | 1.087 |
| C1-H15 | 1.086 |
| C2-H16 | 1.087 |
| C7-H17 | 1.079 |
| C10-H18 | 1.091 |
| C10-H19 | 1.090 |
| C10-H20 | 1.092 |
| C11-H21 | 1.091 |
| C11-H22 | 1.091 |
| C11-H23 | 1.090 |
| C12-H24 | 1.092 |
| C12-H25 | 1.089 |
| C12-H26 | 1.091 |

| angle | value (degrees) |
| --- | --- |
| C1-C2-Cl3 | 109.2 |
| C1-C2-C4 | 114.4 |
| Cl3-C2-C4 | 108.4 |
| C2-C4-N5 | 118.0 |
| C2-C4-C8 | 124.9 |
| N5-C4-C8 | 117.1 |
| C4-N5-S6 | 109.5 |
| N5-S6-C7 | 95.0 |
| S6-C7-C8 | 110.6 |
| C7-C8-Si9 | 121.3 |
| C7-C8-C4 | 107.8 |
| Si9-C8-C4 | 130.9 |
| C8-Si9-C10 | 111.6 |
| C8-Si9-C11 | 106.7 |

**N#CC1CCN(Cc2ccccc2)CC1**

| bond | length (Å) |
| --- | --- |
| N1#C2 | 1.157 |
| C2-C3 | 1.464 |
| C3-C4 | 1.530 |
| C4-C5 | 1.519 |
| C5-N6 | 1.455 |
| N6-C7 | 1.457 |
| C7-C8 | 1.506 |
| C8:C9 | 1.391 |
| C9:C10 | 1.393 |
| C10:C11 | 1.389 |
| C11:C12 | 1.393 |
| C12:C13 | 1.388 |
| N6-C14 | 1.457 |
| C14-C15 | 1.518 |
| C15-C3 | 1.531 |
| C13:C8 | 1.396 |
| C3-H16 | 1.094 |
| C4-H17 | 1.090 |
| C4-H18 | 1.091 |
| C5-H19 | 1.105 |
| C5-H20 | 1.090 |
| C7-H21 | 1.092 |
| C7-H22 | 1.102 |
| C9-H23 | 1.083 |
| C10-H24 | 1.081 |
| C11-H25 | 1.081 |
| C12-H26 | 1.081 |
| C13-H27 | 1.082 |
| C14-H28 | 1.089 |
| C14-H29 | 1.106 |
| C15-H30 | 1.090 |
| C15-H31 | 1.091 |

| angle | value (degrees) |
| --- | --- |
| N1-C2-C3 | 178.9 |
| C2-C3-C4 | 111.1 |
| C2-C3-C15 | 111.3 |
| C4-C3-C15 | 109.8 |
| C3-C4-C5 | 109.8 |
| C4-C5-N6 | 111.0 |
| C5-N6-C7 | 110.5 |
| C5-N6-C14 | 110.5 |
| C7-N6-C14 | 110.8 |
| N6-C7-C8 | 112.3 |
| C7-C8-C9 | 121.0 |
| C7-C8-C13 | 119.9 |
| C9-C8-C13 | 119.0 |
| C8-C9-C10 | 120.7 |